**Reaction thermochemistry, computed (isolated molecules, 298.15 K, ±0.8 kcal/mol)**

| reaction | type | reaction enthalpy (kcal/mol) | ΔG (kcal/mol) |
| --- | --- | --- | --- |
| CC(=O)OCCCCOS(C)(=O)=O + ClCl -> CC(=O)OCCCCOS(=O)(=O)CCl + Cl | chlorination of a saturated carbon | -22.7 | -21.9 |
| CC(=O)OCCCCOS(C)(=O)=O + O -> CC(=O)O + CS(=O)(=O)OCCCCO | hydrolysis of the C(=O)-O bond | 5.3 | 3.3 |
| CC(=O)OCCCCOS(C)(=O)=O + C -> CCCOS(C)(=O)=O + CCOC(C)=O | exchange of groups with methane | 3.7 | -0.6 |
| CC(=O)OCCCCOS(C)(=O)=O + ClCl -> CC(=O)OCCC(Cl)COS(C)(=O)=O + Cl | chlorination of a saturated carbon | -28.8 | -28.0 |
| CC(=O)OCCCCOS(C)(=O)=O + N -> CC(=O)OCCCCN + CS(=O)(=O)O | exchange of methylsulfonyloxy for amino | 3.5 | 0.2 |
| CC(=O)OCCCCOS(C)(=O)=O + O -> CC(=O)OCCCCO + CS(=O)(=O)O | hydrolysis of the sulfonate or sulfate | 6.1 | 2.6 |
| C#CC1CC(=O)N(C(N)=O)C1 + [H][H] -> C=CC1CC(=O)N(C(N)=O)C1 | hydrogenation of the C#C bond to C=C | -40.8 | -31.8 |
| C#CC1CC(=O)N(C(N)=O)C1 + O -> C#CC1CC(=O)N(C(=O)O)C1 + N | hydrolysis of the C(=O)-N bond | 3.3 | 3.7 |
| C#CC1CC(=O)N(C(N)=O)C1 + ClCl -> C#CC1CC(=O)N(C(N)=O)C1Cl + Cl | chlorination of a saturated carbon | -30.0 | -29.3 |
| C#CC1CC(=O)N(C(N)=O)C1 + ClCl -> C#CC1CN(C(N)=O)C(=O)C1Cl + Cl | chlorination of a saturated carbon | -25.6 | -25.0 |
| C#CC1CC(=O)N(C(N)=O)C1 + C -> C#C + CC1CC(=O)N(C(N)=O)C1 | exchange of groups with methane | 5.1 | 5.2 |